Calculated reaction enthalpies from bond strengths (gas phase, 298.15 K, bond dissociation enthalpies in kJ/mol, machine-learned potential, ±3 kJ/mol):

C=CC(N)C(=O)NCCc1ccccc1 + hydrogen chloride (Cl) -> chloromethylbenzene (ClCc1ccccc1) + C=CC(N)C(=O)NC
Broken: C-C in C=CC(N)C(=O)NCCc1ccccc1 304.7, Cl-H in hydrogen chloride (Cl) 431.1
Formed: C-Cl in chloromethylbenzene (ClCc1ccccc1) 299.6, C-H in C=CC(N)C(=O)NC 390.2
ΔH = 735.8 - 689.8 = 46.0 kJ/mol